Conformers of CC[C@@H](C=O)/C=C/C(=O)O, calculated (isolated molecules, atoms numbered as in the SMILES, hydrogens last, ±0.4 kJ/mol):

conformer: shape | relative energy (kJ/mol)
1: C1-C2-C3-C4 174°; C2-C3-C4-O5 2°; C2-C3-C6-C7 130°; C6-C7-C8-O9 0°; C7-C8-O10-H20 180° | 0.0
2: C1-C2-C3-C4 70°; C2-C3-C4-O5 13°; C2-C3-C6-C7 131°; C6-C7-C8-O9 0°; C7-C8-O10-H20 180° | 0.8
3: C1-C2-C3-C4 174°; C2-C3-C4-O5 4°; C2-C3-C6-C7 129°; C6-C7-C8-O9 -180°; C7-C8-O10-H20 180° | 0.9
4: C1-C2-C3-C4 65°; C2-C3-C4-O5 -132°; C2-C3-C6-C7 -10°; C6-C7-C8-O9 -180°; C7-C8-O10-H20 -180° | 3.3
5: C1-C2-C3-C4 -67°; C2-C3-C4-O5 120°; C2-C3-C6-C7 106°; C6-C7-C8-O9 3°; C7-C8-O10-H20 180° | 3.6